Isomers, computed (gas phase, 298.15 K):

**C11H10N2O3 (±0.3 kcal/mol)**

isomer: relative enthalpy (kcal/mol)
O=C1NC(=O)[C@H](c2ccncc2)[C@@H]1[C@@H]1CO1: 1.9
O=C1NC(=O)[C@H](c2ccncc2)[C@@H]1[C@H]1CO1: 1.1
O=C1NC(=O)[C@H](c2ccncc2)[C@H]1[C@@H]1CO1: 0.6
O=C1NC(=O)[C@H](c2ccncc2)[C@H]1[C@H]1CO1: 0.0

**C6H8N2 (±0.18 kcal/mol)**

N#C/C=N/CC1CC1: 0.4
N#C/C=N\CC1CC1: 0.0

**C9H8OS (±0.5 kcal/mol)**

O=C=C(S)Cc1ccccc1: 15.5
CSc1cc2ccccc2o1: 2.3
COc1cccc2ccsc12: 0.0